Bond dissociation enthalpies (calculated, isolated molecules, 298.15 K, some bonds left out, from a machine-learned potential, ±2 kJ/mol)

C=Cc1nnc(C#N)o1

bond,radicals formed,bond dissociation enthalpy (kJ/mol)
C-C,[CH]=C + N#Cc1nn[c]o1,541
C-C,C=Cc1nn[c]o1 + [C]#N,558
C-H,[CH]=Cc1nnc(C#N)o1 + [H],473

C=Cc1nnc(F)[nH]1

bond,radicals formed,bond dissociation enthalpy (kJ/mol)
C-C,[CH]=C + Fc1nn[c][nH]1,521
C-F,C=Cc1nn[c][nH]1 + [F],540
C-H,[CH]=Cc1nnc(F)[nH]1 + [H],464
N-H,C=CC1=NN=C(F)[N]1 + [H],376

C=Cc1nnc(NN)s1

bond,radicals formed,bond dissociation enthalpy (kJ/mol)
C-C,[CH]=C + NNc1nn[c]s1,498
C-N,C=Cc1nn[c]s1 + [NH]N,370
N-N,C=Cc1nnc([NH])s1 + [NH2],221
C-H,[CH]=Cc1nnc(NN)s1 + [H],467
C-H,C=[C]c1nnc(NN)s1 + [H],444
N-H,C=Cc1nnc([N]N)s1 + [H],308
N-H,C=Cc1nnc(N[NH])s1 + [H],343

C=Cc1nnn(C)n1

bond,radicals formed,bond dissociation enthalpy (kJ/mol)
C-C,[CH]=C + Cn1n[c]nn1,529
C-N,C=CC1=N[N]N=N1 + [CH3],384
C-H,[CH]=Cc1nnn(C)n1 + [H],473
C-H,[CH2]n1nnc(C=C)n1 + [H],400